Computed electron affinities of radicals (gas phase, 298.15 K, ±2 kJ/mol)

| radical | anion | electron affinity (kJ/mol) |
| --- | --- | --- |
| [CH2]C(=O)OC=C=CC | [CH2-]C(=O)OC=C=CC | 204 |
| O=[N+]([O-])C[N]c1cccc(-c2ccccc2)c1 | O=[N+]([O-])C[N-]c1cccc(-c2ccccc2)c1 | 252 |
| [CH2]S(=O)(=O)c1cc(Br)oc1O | [CH2-]S(=O)(=O)c1cc(Br)oc1O | 266 |
| CS(=O)(=O)c1cc(Br)oc1[O] | CS(=O)(=O)c1cc(Br)oc1[O-] | 299 |